## Computed electron affinities of radicals (gas phase, 298.15 K, from a machine-learned potential, ±1.8 kJ/mol)

radical,anion,electron affinity (kJ/mol)
[O]CCC1CCO1,[O-]CCC1CCO1,194
C[N]C(=O)NCCl,C[N-]C(=O)NCCl,275